**Reaction energies (computed, gas phase, 298.15 K, ±3 kJ/mol)**

reaction: type | heat of reaction (kJ/mol) | ΔG (kJ/mol) | log10 K
C=C(C)C1CN=NN1 + 1,3-butadiene, C=CC=C = CC1(C2CN=NN2)CC=CCC1: Diels-Alder reaction with 1,3-butadiene | -158 | -93 | 16.3